Bonds broken and formed (computed, isolated molecules, 298.15 K, bond dissociation enthalpies in kJ/mol, ±2 kJ/mol)

CC(CO)c1nnsn1 + O -> CC(O)c1nnsn1 + CO
Broken: C-C in CC(CO)c1nnsn1 320, O-H in O 496
Formed: C-O in CC(O)c1nnsn1 348, C-H in CO 402
ΔH = 816 - 750 = 66 kJ/mol